# Reaction enthalpies from bond strengths (computed, isolated molecules, 298.15 K, bond dissociation enthalpies in kcal/mol, ±0.5 kcal/mol)

O=CC1=CC(S)C1 + CCl (chloromethane) → C (methane) + O=CC1=CC(S)C1Cl; broken H-C in O=CC1=CC(S)C1 93.3, C-Cl in CCl (chloromethane) 83.6; formed H-C in C (methane) 104.7, C-Cl in O=CC1=CC(S)C1Cl 76.7; ΔH 176.9 - 181.4 = -4.5 kcal/mol

O=CC1C=C(CCl)C1 + CCl (chloromethane) → CC1C=C(CCl)C1 + O=CCl; broken C-C in O=CC1C=C(CCl)C1 74.2, C-Cl in CCl (chloromethane) 83.6; formed C-C in CC1C=C(CCl)C1 80.8, C-Cl in O=CCl 82.9; ΔH 157.8 - 163.7 = -5.9 kcal/mol

O=CC1C=CC1 + OO (hydrogen peroxide) → O=C(O)C1C=CC1 + O (water); broken C-H in O=CC1C=CC1 89.5, O-O in OO (hydrogen peroxide) 50.1; formed C-O in O=C(O)C1C=CC1 108.9, H-O in O (water) 118.6; ΔH 139.6 - 227.5 = -87.9 kcal/mol

O=[N+]([O-])c1ccc(C2=CC(OC(F)(F)F)C2)cc1 + C (methane) → CC1C=C(c2ccc([N+](=O)[O-])cc2)C1 + OC(F)(F)F; broken C-O in O=[N+]([O-])c1ccc(C2=CC(OC(F)(F)F)C2)cc1 84.9, C-H in C (methane) 104.7; formed C-C in CC1C=C(c2ccc([N+](=O)[O-])cc2)C1 75.5, O-H in OC(F)(F)F 119.5; ΔH 189.6 - 195.0 = -5.4 kcal/mol

O=[N+]([O-])c1ccc(C2C=CC2)cc1 + ClCl (chlorine) → ClC1C=CC1 + O=[N+]([O-])c1ccc(Cl)cc1; broken C-C in O=[N+]([O-])c1ccc(C2C=CC2)cc1 95.6, Cl-Cl in ClCl (chlorine) 57.8; formed C-Cl in ClC1C=CC1 76.5, C-Cl in O=[N+]([O-])c1ccc(Cl)cc1 96.7; ΔH 153.4 - 173.2 = -19.8 kcal/mol